Calculated enthalpies of isomers (isolated molecules, 298.15 K)

C6H5F3N2O (±2 kJ/mol)

isomer: relative enthalpy (kJ/mol)
COc1cnc(C(F)(F)F)cn1: 59.8
C=Cc1cc(OC(F)(F)F)n[nH]1: 116.9
CC(=O)c1cc(C(F)(F)F)[nH]n1: 52.2
FC(F)(F)OCc1cnccn1: 50.3
N#CCCC(=O)/N=C/C(F)(F)F: 88.4
ONC(F)(F)c1cccnc1F: 179.9
CC(=O)c1c[nH]c(C(F)(F)F)n1: 0.0
O/N=C(\F)c1cccn1C(F)F: 221.9
COc1ccnc(C(F)(F)F)n1: 37.4
N#CN1C[C@@H](C(F)(F)F)CC1=O: 19.0
C#CC[C@@](N)(C#N)OC(F)(F)F: 216.3
OCc1cnc(C(F)(F)F)cn1: 57.8

C7H10F2O (±0.8 kJ/mol)

C=CCCO/C=C\C(F)F: 8.2
C=CCCO/C=C/C(F)F: 0.0

C12H19FOS (±1 kJ/mol)

CC(=O)[C@@H]1SC[C@@H](F)[C@H]2C[C@@H](C(C)C)[C@@H]21: 0.2
CC(=O)[C@@H]1SC[C@@H](F)[C@H]2C[C@@H](C(C)C)[C@H]21: 0.0
CC(=O)[C@@H]1SC[C@@H](F)[C@@H]2C[C@H](C(C)C)[C@@H]21: 11.2
CC(=O)[C@@H]1SC[C@H](F)[C@@H]2C[C@@H](C(C)C)[C@@H]21: 3.6